## Conformers, computed (isolated molecules, atoms numbered as in the SMILES, hydrogens last, ±0.1 kcal/mol)

### CC(C)/N=C\C=C\[SiH3]

| conformer | shape | ΔE (kcal/mol) |
| --- | --- | --- |
| 1 | C1-C2-N4-C5 149°; N4-C5-C6-C7 179° | 0.00 |
| 2 | C1-C2-N4-C5 -111°; N4-C5-C6-C7 49° | 3.27 |

### CC(=O)c1nncn1CCCn1cc(F)nc1O

| conformer | shape | ΔE (kcal/mol) |
| --- | --- | --- |
| 1 | C1-C2-C4-N5 1°; C7-N8-C9-C10 106°; N8-C9-C10-C11 -57°; C9-C10-C11-N12 -55°; C10-C11-N12-C13 -49° | 0.00 |
| 2 | C1-C2-C4-N5 0°; C7-N8-C9-C10 -106°; N8-C9-C10-C11 59°; C9-C10-C11-N12 57°; C10-C11-N12-C13 -119° | 0.28 |
| 3 | C1-C2-C4-N5 -2°; C7-N8-C9-C10 -100°; N8-C9-C10-C11 -173°; C9-C10-C11-N12 -179°; C10-C11-N12-C13 -85° | 1.84 |
| 4 | C1-C2-C4-N5 1°; C7-N8-C9-C10 101°; N8-C9-C10-C11 -60°; C9-C10-C11-N12 -179°; C10-C11-N12-C13 -92° | 1.87 |

### O=C(O)CC(=O)O/N=C/Cc1ccccc1

| conformer | shape | ΔE (kcal/mol) |
| --- | --- | --- |
| 1 | O1-C2-O3-H17 8°; O1-C2-C4-C5 -35°; C2-C4-C5-O6 124°; C4-C5-O7-N8 7°; C5-O7-N8-C9 177° | 0.00 |
| 2 | O1-C2-O3-H17 1°; O1-C2-C4-C5 20°; C2-C4-C5-O6 -118°; C4-C5-O7-N8 -1°; C5-O7-N8-C9 -168° | 0.07 |
| 3 | O1-C2-O3-H17 -177°; O1-C2-C4-C5 166°; C2-C4-C5-O6 19°; C4-C5-O7-N8 -176°; C5-O7-N8-C9 180°; hydrogen bond O3-H···O6 1.76 Å | 0.73 |
| 4 | O1-C2-O3-H17 177°; O1-C2-C4-C5 -160°; C2-C4-C5-O6 -27°; C4-C5-O7-N8 174°; C5-O7-N8-C9 167°; hydrogen bond O3-H···O6 1.77 Å | 0.78 |
| 5 | O1-C2-O3-H17 1°; O1-C2-C4-C5 -154°; C2-C4-C5-O6 -120°; C4-C5-O7-N8 -4°; C5-O7-N8-C9 -178° | 1.25 |

### C=C[C@H](C)C[C@@H](C=C)[C@@H]1CO1

| conformer | shape | ΔE (kcal/mol) |
| --- | --- | --- |
| 1 | C1-C2-C3-C4 -126°; C2-C3-C5-C6 -67°; C3-C5-C6-C7 174°; C5-C6-C7-C8 -118°; C5-C6-C9-C10 152° | 0.00 |
| 2 | C1-C2-C3-C4 -119°; C2-C3-C5-C6 -176°; C3-C5-C6-C7 61°; C5-C6-C7-C8 -123°; C5-C6-C9-C10 143° | 0.42 |
| 3 | C1-C2-C3-C4 11°; C2-C3-C5-C6 -58°; C3-C5-C6-C7 -179°; C5-C6-C7-C8 -119°; C5-C6-C9-C10 152° | 0.93 |
| 4 | C1-C2-C3-C4 -116°; C2-C3-C5-C6 -57°; C3-C5-C6-C7 177°; C5-C6-C7-C8 0°; C5-C6-C9-C10 -89° | 1.33 |
| 5 | C1-C2-C3-C4 -118°; C2-C3-C5-C6 -165°; C3-C5-C6-C7 71°; C5-C6-C7-C8 10°; C5-C6-C9-C10 145° | 1.36 |

### CO[C@H]1CC[C@H](/C=N/O)[C@H]2CCSCOC[C@H]2C1

| conformer | shape | ΔE (kcal/mol) |
| --- | --- | --- |
| 1 | C1-O2-C3-C4 156°; C5-C6-C7-N8 124°; C7-N8-O9-H29 179° | 0.00 |
| 2 | C1-O2-C3-C4 67°; C5-C6-C7-N8 124°; C7-N8-O9-H29 179° | 0.41 |
| 3 | C1-O2-C3-C4 69°; C5-C6-C7-N8 124°; C7-N8-O9-H29 179° | 0.93 |
| 4 | C1-O2-C3-C4 164°; C5-C6-C7-N8 111°; C7-N8-O9-H29 -180° | 1.72 |

### CO[C@H]1CC[C@H](/C=N/O)[C@@H]2CCSCOC[C@@H]2C1

| conformer | shape | ΔE (kcal/mol) |
| --- | --- | --- |
| 1 | C1-O2-C3-C4 157°; C5-C6-C7-N8 -9°; C7-N8-O9-H29 -179° | 0.00 |
| 2 | C1-O2-C3-C4 66°; C5-C6-C7-N8 -10°; C7-N8-O9-H29 -179° | 0.26 |
| 3 | C1-O2-C3-C4 167°; C5-C6-C7-N8 -130°; C7-N8-O9-H29 179° | 0.80 |
| 4 | C1-O2-C3-C4 159°; C5-C6-C7-N8 126°; C7-N8-O9-H29 179° | 0.91 |